Calculated conformers of CC(C)(C)[C@@H]1CC[C@@H](CN)C[C@H]1[N+](=O)[O-] (gas phase, atoms numbered as in the SMILES, hydrogens last, ±0.004 eV)

{"conformer": "1", "shape": "C1-C2-C5-C6 -164°; C7-C8-C9-N10 -175°; C8-C9-N10-H33 72°; C11-C12-N13-O14 64°; C2 on C5 equatorial; C9 on C8 equatorial; N13 on C12 equatorial", "delta_e_ev": 0.000}
{"conformer": "2", "shape": "C1-C2-C5-C6 74°; C7-C8-C9-N10 63°; C8-C9-N10-H33 79°; C11-C12-N13-O14 63°; C2 on C5 equatorial; C9 on C8 equatorial; N13 on C12 equatorial", "delta_e_ev": 0.022}
{"conformer": "3", "shape": "C1-C2-C5-C6 74°; C7-C8-C9-N10 62°; C8-C9-N10-H33 -58°; C11-C12-N13-O14 -116°; C2 on C5 equatorial; C9 on C8 equatorial; N13 on C12 equatorial", "delta_e_ev": 0.035}
{"conformer": "4", "shape": "C1-C2-C5-C6 -69°; C7-C8-C9-N10 -66°; C8-C9-N10-H33 173°; C11-C12-N13-O14 78°", "delta_e_ev": 0.170}
{"conformer": "5", "shape": "C1-C2-C5-C6 52°; C7-C8-C9-N10 180°; C8-C9-N10-H33 -63°; C11-C12-N13-O14 79°", "delta_e_ev": 0.194}